# Computed conformers (gas phase, atoms numbered as in the SMILES, hydrogens last, ±0.4 kJ/mol)

## C[C@@H]1CO[C@@H](OP(=O)(O)O)C1

conformer	shape	ΔE (kJ/mol)
1	O4-C5-O6-P7 -66°; C5-O6-P7-O8 -56°; O6-P7-O9-H19 114°; O6-P7-O10-H20 -41°; hydrogen bond O10-H···O4 1.98 Å	0.00
2	O4-C5-O6-P7 -65°; C5-O6-P7-O8 -178°; O6-P7-O9-H19 -108°; O6-P7-O10-H20 -21°; hydrogen bond O10-H···O4 1.83 Å	0.13
3	O4-C5-O6-P7 1°; C5-O6-P7-O8 69°; O6-P7-O9-H19 58°; O6-P7-O10-H20 68°; hydrogen bond O10-H···O4 2.15 Å	4.27
4	O4-C5-O6-P7 -33°; C5-O6-P7-O8 -153°; O6-P7-O9-H19 55°; O6-P7-O10-H20 141°; hydrogen bond O9-H···O4 1.99 Å	5.64
5	O4-C5-O6-P7 -66°; C5-O6-P7-O8 -53°; O6-P7-O9-H19 -68°; O6-P7-O10-H20 -48°; hydrogen bond O10-H···O4 2.05 Å	5.72

## C[C@@H]1CO[C@H](OP(=O)(O)O)C1

conformer	shape	ΔE (kJ/mol)
1	O4-C5-O6-P7 -37°; C5-O6-P7-O8 -53°; O6-P7-O9-H19 114°; O6-P7-O10-H20 -51°; hydrogen bond O10-H···O4 2.07 Å	0.00
2	O4-C5-O6-P7 69°; C5-O6-P7-O8 58°; O6-P7-O9-H19 -112°; O6-P7-O10-H20 38°; hydrogen bond O10-H···O4 1.97 Å	0.55
3	O4-C5-O6-P7 66°; C5-O6-P7-O8 178°; O6-P7-O9-H19 108°; O6-P7-O10-H20 20°; hydrogen bond O10-H···O4 1.84 Å	1.13
4	O4-C5-O6-P7 68°; C5-O6-P7-O8 52°; O6-P7-O9-H19 67°; O6-P7-O10-H20 47°; hydrogen bond O10-H···O4 2.07 Å	6.13
5	O4-C5-O6-P7 -25°; C5-O6-P7-O8 -177°; O6-P7-O9-H19 -138°; O6-P7-O10-H20 -40°; hydrogen bond O10-H···O4 1.91 Å	10.70

## C[C@@H]1CO[C@H](P(=O)(O)O)C1

conformer	shape	ΔE (kJ/mol)
1	O4-C5-P6-O7 -76°; C5-P6-O8-H18 131°; C5-P6-O9-H19 -51°	0.00
2	O4-C5-P6-O7 171°; C5-P6-O8-H18 -41°; C5-P6-O9-H19 -140°; hydrogen bond O8-H···O4 2.27 Å	1.30
3	O4-C5-P6-O7 -84°; C5-P6-O8-H18 -44°; C5-P6-O9-H19 129°; hydrogen bond O8-H···O4 2.22 Å	2.91
4	O4-C5-P6-O7 -161°; C5-P6-O8-H18 146°; C5-P6-O9-H19 40°; hydrogen bond O9-H···O4 2.19 Å	4.41
5	O4-C5-P6-O7 166°; C5-P6-O8-H18 -139°; C5-P6-O9-H19 -38°; hydrogen bond O9-H···O4 2.21 Å	5.02

## C[C@@H]1CO[C@@H](S)C1

conformer	shape	ΔE (kJ/mol)
1	O4-C5-S6-H15 -59°	0.00
2	O4-C5-S6-H15 72°	5.58
3	O4-C5-S6-H15 -175°	6.97
4	O4-C5-S6-H15 73°	6.98
5	O4-C5-S6-H15 163°	9.73

## C[C@@H]1CO[C@H](S)C1

conformer	shape	ΔE (kJ/mol)
1	O4-C5-S6-H15 63°	0.00
2	O4-C5-S6-H15 -74°	7.17
3	O4-C5-S6-H15 -163°	10.59

## CC[C@@H]1C[C@H](C(=O)O)CO1

conformer	shape	ΔE (kJ/mol)
1	C1-C2-C3-C4 -179°; C4-C5-C6-O7 -115°; C5-C6-O8-H20 -179°	0.00
2	C1-C2-C3-C4 63°; C4-C5-C6-O7 4°; C5-C6-O8-H20 -179°	0.37
3	C1-C2-C3-C4 179°; C4-C5-C6-O7 -13°; C5-C6-O8-H20 178°	1.83
4	C1-C2-C3-C4 -66°; C4-C5-C6-O7 -11°; C5-C6-O8-H20 178°	2.55
5	C1-C2-C3-C4 -68°; C4-C5-C6-O7 109°; C5-C6-O8-H20 -3°; hydrogen bond O8-H···O10 1.89 Å	4.27